# Interaction energies, computed (gas phase, molecules kept rigid in the shapes that they have in contact, zero with the same shapes far apart, machine-learned potential, ±0.4 kJ/mol)

## C[C@@H](N)N(C)C and acetylene (C#C), N···H

distance (Å)  interaction energy (kJ/mol)
1.79          -8.7
1.99          -17.8
2.19          -19.9
2.39          -18.8
2.59          -16.5
2.89          -12.7
3.19          -9.3
3.69          -5.5
4.19          -3.3
5.19          -1.4
6.19          -0.7
8.19          -0.2

## CCSC and 2-pyridone (O=c1cccc[nH]1), S···H

distance (Å)  interaction energy (kJ/mol)
1.92          -20.3
2.12          -38.1
2.32          -42.3
2.52          -40.2
2.72          -35.4
3.02          -27.5
3.32          -20.7
3.82          -12.7
4.32          -8.0
5.32          -3.6
6.32          -1.8
8.32          -0.7

## chloroform (ClC(Cl)Cl) and chlorobenzene (Clc1ccccc1), Cl···Cl

distance (Å)  interaction energy (kJ/mol)
3.48          -11.1
3.68          -19.8
3.88          -21.8
4.08          -20.7
4.28          -18.3
4.58          -14.3
4.88          -10.8
5.38          -6.5
5.88          -3.9
6.88          -1.6
7.88          -0.7
9.88          -0.1

## FC[C@@H]1C=CC1 and c1cnc[nH]1, F···H

distance (Å)  interaction energy (kJ/mol)
1.59          -9.0
1.79          -22.0
1.99          -24.8
2.19          -23.3
2.39          -20.5
2.69          -16.0
2.99          -12.2
3.49          -7.8
3.99          -5.2
4.99          -2.5
5.99          -1.4
7.99          -0.6